## Conformers of CC/C=C/COC, calculated (isolated molecules, atoms numbered as in the SMILES, hydrogens last, ±0.4 kJ/mol)

conformer: shape | relative energy (kJ/mol)
- 1: C1-C2-C3-C4 -120°; C3-C4-C5-O6 -121°; C4-C5-O6-C7 70° | 0.00
- 2: C1-C2-C3-C4 -118°; C3-C4-C5-O6 122°; C4-C5-O6-C7 -70° | 0.23
- 3: C1-C2-C3-C4 -120°; C3-C4-C5-O6 -123°; C4-C5-O6-C7 -178° | 1.27
- 4: C1-C2-C3-C4 117°; C3-C4-C5-O6 -124°; C4-C5-O6-C7 -178° | 1.47
- 5: C1-C2-C3-C4 -118°; C3-C4-C5-O6 0°; C4-C5-O6-C7 180° | 1.65